Bond lengths and angles (calculated, gas phase, atoms numbered as in the SMILES, hydrogens last)

**CSC(=O)C(=O)P(C)C**

bond	length (Å)
C1-S2	1.799
S2-C3	1.755
C3=O4	1.209
C3-C5	1.537
C5=O6	1.211
C5-P7	1.849
P7-C8	1.839
P7-C9	1.829

angle	value (degrees)
C1-S2-C3	97.0
S2-C3-O4	125.3
S2-C3-C5	112.8
O4-C3-C5	121.9
C3-C5-O6	119.1
C3-C5-P7	116.4
O6-C5-P7	124.2
C5-P7-C8	100.1
C5-P7-C9	97.0
C8-P7-C9	101.2

**N#Cc1ccc(COCCCl)cc1**

bond	length (Å)
N1#C2	1.158
C2-C3	1.434
C3:C4	1.395
C4:C5	1.388
C5:C6	1.393
C6-C7	1.510
C7-O8	1.411
O8-C9	1.410
C9-C10	1.504
C10-Cl11	1.784
C6:C12	1.394
C12:C13	1.386
C13:C3	1.397

angle	value (degrees)
N1-C2-C3	179.9
C2-C3-C4	119.9
C2-C3-C13	119.9
C4-C3-C13	120.2
C3-C4-C5	119.5
C4-C5-C6	120.7
C5-C6-C7	120.5
C5-C6-C12	119.5
C7-C6-C12	120.0
C6-C7-O8	113.0
C7-O8-C9	112.6
O8-C9-C10	108.5
C9-C10-Cl11	111.4
C6-C12-C13	120.4